Geometry and vibrations (calculated, gas phase, Å, at the energy minimum)

CC(=O)CC(=O)CC(=O)Br, C6H7BrO3

Frequencies (harmonic, cm-1): 22, 43, 64, 70, 138, 170, 184, 234, 311, 375, 383, 428, 461, 495, 540, 622, 742, 782, 852, 874, 929, 988, 997, 1049, 1185, 1195, 1205, 1272, 1333, 1358, 1402, 1415, 1432, 1473, 1486, 1772, 1774, 1840, 3044, 3057, 3062, 3107, 3117, 3137, 3168
Zero-point energy: 3.322 eV
Entropy at 298.15 K (vibrations below 60 cm^-1 counted as 60): 452.6 J/(mol K)
Rotational constants (GHz): 1.527, 0.501, 0.422

17
CC(=O)CC(=O)CC(=O)Br C6H7BrO3
H 2.15 -0.26 -2.26
H 2.48 0.57 -0.74
Br -0.70 1.05 3.76
O -2.67 -0.07 -0.83
O 0.65 -1.65 0.14
C -1.51 0.01 1.21
C 0.83 -0.74 -0.64
H -2.49 0.26 1.61
C -1.59 0.01 -0.31
H 2.90 -1.15 -0.90
O 0.42 1.47 1.28
C -0.47 0.90 1.82
H -0.58 -0.22 -2.16
H -1.27 -1.01 1.53
H -0.02 1.14 -1.19
C -0.33 0.10 -1.14
C 2.18 -0.39 -1.17

O=CN(CBr)CCc1ccccc1, C10H12BrNO

Frequencies (harmonic, cm-1): 26, 36, 47, 76, 90, 129, 188, 270, 298, 328, 354, 401, 412, 478, 505, 576, 608, 629, 680, 714, 766, 778, 820, 863, 910, 921, 961, 990, 1001, 1007, 1020, 1021, 1041, 1050, 1106, 1167, 1174, 1197, 1199, 1234, 1244, 1277, 1330, 1338, 1359, 1373, 1401, 1427, 1458, 1484, 1487, 1497, 1500, 1534, 1632, 1653, 1757, 2994, 3052, 3065, 3108, 3117, 3127, 3167, 3172, 3188, 3194, 3197, 3209
Zero-point energy: 5.543 eV
Entropy at 298.15 K (vibrations below 60 cm^-1 counted as 60): 477.8 J/(mol K)
Rotational constants (GHz): 0.766, 0.373, 0.296

25
O=CN(CBr)CCc1ccccc1 C10H12BrNO
C -2.58 -0.63 -1.26
H -0.96 -0.10 -2.56
H -0.56 1.53 0.49
H -3.98 -1.26 0.24
C -1.95 -1.60 0.85
H 1.39 -0.92 -2.12
H 0.16 -1.82 1.19
H 2.18 1.12 2.57
O 3.41 0.10 1.31
C -2.94 -1.17 -0.03
H -2.22 -2.03 1.81
C -1.24 -0.52 -1.60
H 1.84 -1.41 -0.49
C 1.22 -0.73 -1.06
C -0.23 -0.94 -0.72
C 2.41 0.74 1.56
N 1.45 1.06 0.65
H 2.72 0.82 -0.96
H 1.11 1.42 -1.35
C -0.61 -1.48 0.51
C 1.66 0.70 -0.75
H -3.34 -0.31 -1.95
Br 0.54 3.75 0.55
H 0.19 1.82 2.09
C 0.33 1.83 1.02